## Conformers of CN(/C=C\c1ccc(N)cc1)CC(=O)O, calculated (isolated molecules, atoms numbered as in the SMILES, hydrogens last, from a machine-learned potential, ±0.4 kJ/mol)

conformer: shape | ΔE (kJ/mol)
- 1: C1-N2-C3-C4 169°; C3-C4-C5-C6 -26°; C7-C8-N9-H23 -27°; C1-N2-C12-C13 69°; N2-C12-C13-O14 2° | 0.00
- 2: C1-N2-C3-C4 171°; C3-C4-C5-C6 156°; C7-C8-N9-H23 156°; C1-N2-C12-C13 -79°; N2-C12-C13-O14 -2° | 0.23
- 3: C1-N2-C3-C4 170°; C3-C4-C5-C6 -27°; C7-C8-N9-H23 157°; C1-N2-C12-C13 69°; N2-C12-C13-O14 1° | 0.27
- 4: C1-N2-C3-C4 168°; C3-C4-C5-C6 156°; C7-C8-N9-H23 157°; C1-N2-C12-C13 67°; N2-C12-C13-O14 -170° | 6.65